Conformers of COc1ccc(C/N=C\CO)cc1 (calculated, gas phase, atoms numbered as in the SMILES, hydrogens last, ±0.1 kcal/mol):

conformer: shape | relative energy (kcal/mol)
- 1: C1-O2-C3-C4 -179°; C5-C6-C7-N8 -45°; C6-C7-N8-C9 -69°; N8-C9-C10-O11 100°; C9-C10-O11-H24 -65° | 0.00
- 2: C1-O2-C3-C4 -179°; C5-C6-C7-N8 -51°; C6-C7-N8-C9 -74°; N8-C9-C10-O11 -162°; C9-C10-O11-H24 64° | 0.44
- 3: C1-O2-C3-C4 1°; C5-C6-C7-N8 -37°; C6-C7-N8-C9 -70°; N8-C9-C10-O11 -163°; C9-C10-O11-H24 67° | 0.58
- 4: C1-O2-C3-C4 0°; C5-C6-C7-N8 -129°; C6-C7-N8-C9 106°; N8-C9-C10-O11 -47°; C9-C10-O11-H24 -38° | 0.84
- 5: C1-O2-C3-C4 1°; C5-C6-C7-N8 131°; C6-C7-N8-C9 -101°; N8-C9-C10-O11 35°; C9-C10-O11-H24 43° | 0.92